# Geometry (computed, isolated molecules, Å, at the energy minimum)

23
C8H12ClNO
H -3.433 -0.201 0.974
H -0.130 0.144 -2.400
N -0.945 -0.466 0.560
H 0.821 0.318 2.211
H -3.698 -0.080 -0.776
C 1.332 -0.365 1.529
C 1.000 0.570 -0.637
Cl -1.079 2.097 -1.516
H 3.061 0.972 1.779
H 2.800 1.730 -0.731
H 1.487 -1.306 2.051
C 2.192 0.999 -0.214
H 0.635 -1.490 -0.212
H 0.963 1.551 -2.536
C 0.472 -0.524 0.271
C 0.305 0.992 -1.879
C -3.301 -0.707 0.020
C 2.631 0.296 1.041
H 3.394 -0.451 0.808
H -1.263 0.260 1.179
O -1.532 -1.691 -1.250
H -3.855 -1.642 0.023
C -1.858 -1.005 -0.295

Structure: CC(=O)N[C@@H]1CCC=C1CCl